## Tautomeric equilibria, computed (isolated molecules, 298.15 K, ±3 kJ/mol)

tautomer A: tautomer B | ΔH (A to B) (kJ/mol) | ΔG (A to B) (kJ/mol)
Cc1cc2n[nH]nc2c(P(C)C)c1CN: Cc1cc2nn[nH]c2c(P(C)C)c1CN | 7 | 5
Cc1cc2n[nH]nc2c(P(C)C)c1CN: Cc1cc2[nH]nnc2c(P(C)C)c1CN | -2 | -3
Cc1ccc(C(=O)Nc2cnc(P(C)C)c(OC(F)(F)F)c2N)s1: Cc1ccc(C(O)=Nc2c[nH]c(P(C)C)c(OC(F)(F)F)c2=N)s1 | 79 | 80
Cc1ccc(C(=O)Nc2cnc(P(C)C)c(OC(F)(F)F)c2N)s1: C=C1C=CC(C(O)=Nc2c[nH]c(P(C)C)c(OC(F)(F)F)c2=N)S1 | 171 | 173
Cc1ccc(C(=O)Nc2cnc(P(C)C)c(OC(F)(F)F)c2N)s1: Cc1ccc(C(=O)Nc2c[nH]c(P(C)C)c(OC(F)(F)F)c2=N)s1 | 40 | 39
Cc1ccc(C(=O)Nc2cnc(P(C)C)c(OC(F)(F)F)c2N)s1: C=C1C=CC(C(=O)Nc2c[nH]c(P(C)C)c(OC(F)(F)F)c2=N)S1 | 127 | 129
Cc1ccc(C(=O)Oc2ccccc2)cc1: C=C1C=CC(C(=O)Oc2ccccc2)C=C1 | 133 | 136
Cc1ccc(C(=O)Oc2ccccc2)cc1: C=c1ccc(=C(O)Oc2ccccc2)cc1 | 174 | 178
Cc1ccc(C(C)c2cccc3ccnnc23)cn1: C=C1C=CC(C(C)c2cccc3ccnnc23)=CN1 | 91 | 93